# Reaction enthalpies from bond strengths, calculated (isolated molecules, 298.15 K, bond dissociation enthalpies in kcal/mol, from a machine-learned potential, ±0.6 kcal/mol)

CC(=O)OC(C[SiH3])=NO + S (hydrogen sulfide) → [SiH3]CS + CC(=O)OC=NO
Broken: C-C in CC(=O)OC(C[SiH3])=NO 101.4, S-H in S (hydrogen sulfide) 90.9
Formed: C-S in [SiH3]CS 72.0, C-H in CC(=O)OC=NO 111.0
ΔH = 192.3 - 183.0 = 9.3 kcal/mol

CCc1c[nH]c2cc(OC(C)=O)ccc12 + CCl (chloromethane) → CC (ethane) + CC(=O)Oc1ccc2c(CCl)c[nH]c2c1
Broken: C-C in CCc1c[nH]c2cc(OC(C)=O)ccc12 76.9, C-Cl in CCl (chloromethane) 83.6
Formed: C-C in CC (ethane) 90.0, C-Cl in CC(=O)Oc1ccc2c(CCl)c[nH]c2c1 71.8
ΔH = 160.5 - 161.8 = -1.3 kcal/mol